Calculated tautomeric equilibria (gas phase, 298.15 K, machine-learned potential, ±0.4 kcal/mol):

| tautomer A | tautomer B | ΔH (A to B) (kcal/mol) | ΔG (A to B) (kcal/mol) | B at equilibrium (%) |
| --- | --- | --- | --- | --- |
| COC(=O)NCF | COC(O)=NCF | 19.3 | 19.7 | <1 |
| COC(=O)NCN(C)C | COC(O)=NCN(C)C | 14.8 | 16.0 | <1 |
| COC(=O)NCO | COC(O)=NCO | 19.4 | 20.1 | <1 |
| COC(=O)NCOC(C)=O | C=C(O)OCNC(=O)OC | 26.4 | 27.7 | <1 |
| COC(=O)NCOC(C)=O | COC(O)=NCOC(C)=O | 18.0 | 19.1 | <1 |
| COC(=O)NCOC(C)=O | C=C(O)OCN=C(O)OC | 46.6 | 47.8 | <1 |
| COC(=O)NCS(C)(=O)=O | COC(O)=NCS(C)(=O)=O | 16.2 | 17.4 | <1 |
| COCNC(=O)OC | COCN=C(O)OC | 18.0 | 18.8 | <1 |
| COCNC(=O)OCBr | COCN=C(O)OCBr | 20.3 | 20.5 | <1 |
| COCNC(=O)OCC#N | COCN=C(O)OCC#N | 17.7 | 18.2 | <1 |